Computed bonds broken and formed (gas phase, 298.15 K, bond dissociation enthalpies in kcal/mol, from a machine-learned potential, ±0.5 kcal/mol):

CC(C)(C)C=CBr + O → CC(C)(C)C=CO + Br
Broken: C-Br in CC(C)(C)C=CBr 80.1, O-H in O 118.6
Formed: C-O in CC(C)(C)C=CO 108.0, Br-H in Br 87.2
ΔH = 198.7 - 195.2 = 3.5 kcal/mol

C#CC(Br)C[Si](C)(C)C + ClCl → C#CC(Br)C(Cl)[Si](C)(C)C + Cl
Broken: C-H in C#CC(Br)C[Si](C)(C)C 95.9, Cl-Cl in ClCl 57.8
Formed: C-Cl in C#CC(Br)C(Cl)[Si](C)(C)C 77.5, H-Cl in Cl 103.0
ΔH = 153.7 - 180.5 = -26.8 kcal/mol